Molecules relaxed and distorted, computed positions (Å). Atoms in the order of the SMILES, hydrogens last

Fc1ccc(/C=C/Cc2ccco2)cc1

Relaxed:
26
positions
F 1.631 4.953 2.535
C 1.224 3.722 2.184
C 0.425 3.579 1.062
C 0.008 2.307 0.700
C 0.379 1.182 1.448
C -0.041 -0.181 1.099
C -0.923 -0.526 0.157
C -1.284 -1.944 -0.158
C -0.865 -2.319 -1.539
C 0.004 -1.774 -2.427
C -0.020 -2.621 -3.585
C -0.902 -3.609 -3.307
O -1.430 -3.443 -2.063
C 1.191 1.375 2.567
C 1.619 2.642 2.947
H 0.146 4.450 0.489
H -0.606 2.193 -0.182
H 0.424 -0.971 1.681
H -1.411 0.232 -0.443
H -2.366 -2.084 -0.080
H -0.823 -2.618 0.567
H 0.592 -0.887 -2.271
H 0.540 -2.505 -4.495
H -1.251 -4.464 -3.854
H 1.492 0.517 3.153
H 2.246 2.794 3.812

58.4 kJ/mol higher:
26
positions
F 1.617 4.920 2.504
C 1.218 3.738 2.192
C 0.391 3.564 1.100
C -0.001 2.341 0.691
C 0.370 1.223 1.478
C -0.073 -0.167 1.112
C -0.929 -0.550 0.129
C -1.262 -1.958 -0.155
C -0.876 -2.296 -1.557
C 0.005 -1.757 -2.442
C -0.037 -2.627 -3.562
C -0.911 -3.614 -3.324
O -1.414 -3.436 -2.071
C 1.205 1.333 2.564
C 1.605 2.593 2.920
H 0.138 4.458 0.535
H -0.599 2.213 -0.179
H 0.417 -0.936 1.662
H -1.381 0.235 -0.407
H -2.353 -2.080 -0.076
H -0.829 -2.622 0.566
H 0.612 -0.904 -2.270
H 0.552 -2.472 -4.510
H -1.212 -4.426 -3.863
H 1.514 0.524 3.177
H 2.220 2.799 3.838

CO[C@H]1C[C@@H]2CCC[C@H]1C2

537.3 kJ/mol higher:
26
positions
C 0.055 -2.965 1.532
O 0.353 -1.511 1.797
C -0.151 -0.700 0.793
C -0.299 0.685 1.213
C 0.572 1.668 0.217
C -0.205 2.352 -0.855
C -1.190 1.059 -1.321
C -0.483 -0.393 -1.762
C 0.540 -0.591 -0.478
C 1.591 0.636 -0.279
H 0.548 -3.358 2.427
H -0.961 -3.055 1.660
H 0.470 -3.197 0.638
H -1.333 -0.926 0.734
H -1.218 1.217 1.475
H 0.308 0.849 2.295
H 1.191 2.499 0.735
H 0.357 2.745 -1.468
H -1.102 3.037 -0.383
H -2.032 0.781 -0.711
H -1.669 1.382 -2.305
H -0.999 -1.117 -1.949
H 0.285 -0.214 -2.518
H 0.970 -1.507 -0.654
H 2.287 0.276 0.590
H 2.149 0.770 -1.176

Relaxed:
26
positions
C 0.041 -2.848 1.569
O 0.310 -1.483 1.791
C -0.279 -0.643 0.808
C -0.225 0.803 1.337
C 0.600 1.596 0.311
C -0.275 2.135 -0.824
C -1.152 1.033 -1.421
C -0.358 -0.248 -1.690
C 0.532 -0.618 -0.500
C 1.529 0.513 -0.241
H 0.516 -3.404 2.372
H -1.036 -3.042 1.586
H 0.442 -3.197 0.613
H -1.308 -0.984 0.632
H -1.218 1.225 1.496
H 0.285 0.775 2.299
H 1.145 2.416 0.778
H 0.373 2.553 -1.599
H -0.906 2.949 -0.460
H -1.964 0.809 -0.725
H -1.627 1.382 -2.339
H -1.043 -1.067 -1.917
H 0.277 -0.110 -2.569
H 1.018 -1.577 -0.681
H 2.259 0.211 0.512
H 2.064 0.824 -1.140

C=C[C@H](OC(C)=O)S/C=C\OC

401.1 kJ/mol higher:
24
positions
C 1.812 -1.263 -2.774
C 1.611 -0.140 -2.059
C 0.546 0.037 -1.070
O -0.270 -1.119 -0.867
C -0.191 -1.703 0.422
C -1.104 -2.770 0.486
O 0.314 -1.029 1.432
S -0.583 1.393 -1.790
C -1.693 1.729 -0.267
C -1.208 1.992 0.781
O 0.170 2.241 1.048
C 0.533 2.147 2.527
H 2.565 -1.367 -3.508
H 1.198 -2.256 -2.568
H 2.260 0.640 -2.297
H 0.940 0.450 -0.254
H -2.187 -2.517 0.041
H -1.334 -3.112 1.539
H -0.649 -3.491 0.096
H -2.654 1.661 -0.575
H -1.703 2.130 1.695
H 1.584 2.445 2.551
H -0.077 2.925 3.128
H 0.465 1.190 2.685

Relaxed:
24
positions
C 1.767 -1.321 -2.786
C 1.566 -0.164 -2.161
C 0.504 0.076 -1.138
O -0.218 -1.129 -0.875
C -0.321 -1.518 0.413
C -1.143 -2.768 0.510
O 0.184 -0.944 1.345
S -0.619 1.343 -1.790
C -1.597 1.673 -0.368
C -1.119 2.010 0.835
O 0.191 2.194 1.079
C 0.539 2.130 2.460
H 2.560 -1.423 -3.512
H 1.149 -2.182 -2.582
H 2.183 0.699 -2.377
H 0.925 0.445 -0.206
H -2.103 -2.616 0.023
H -1.282 -3.027 1.554
H -0.632 -3.577 -0.008
H -2.667 1.587 -0.487
H -1.790 2.148 1.677
H 1.579 2.427 2.529
H -0.076 2.821 3.040
H 0.418 1.114 2.828

N#C[C@H](O)CC(N)=O

59.5 kJ/mol higher:
14
positions
N -2.795 0.685 -0.081
C -1.795 0.670 0.500
C -0.527 0.556 1.344
O 0.153 1.825 1.265
C 0.360 -0.507 0.585
C 0.687 -0.168 -0.855
N 0.716 -1.202 -1.720
O 0.938 0.978 -1.198
H -0.725 0.310 2.248
H 0.519 1.962 0.376
H -0.142 -1.470 0.665
H 1.297 -0.556 1.141
H 0.394 -2.113 -1.459
H 0.891 -1.004 -2.689

Relaxed:
14
positions
N -2.795 0.685 -0.081
C -1.795 0.670 0.500
C -0.499 0.590 1.220
O 0.153 1.825 1.265
C 0.360 -0.507 0.585
C 0.687 -0.168 -0.855
N 0.716 -1.202 -1.720
O 0.938 0.978 -1.198
H -0.725 0.310 2.248
H 0.519 1.962 0.376
H -0.142 -1.470 0.665
H 1.297 -0.556 1.141
H 0.394 -2.113 -1.459
H 0.891 -1.004 -2.689

CO[C@H]1C=C(c2ccncc2)C1

447.8 kJ/mol higher:
23
positions
C 0.734 2.750 2.806
O 0.546 2.705 1.406
C -0.382 1.731 1.048
C -0.694 1.497 -0.288
C -0.172 0.205 -0.229
C -0.078 -1.021 -1.149
C -0.383 -0.905 -2.310
C -0.239 -1.990 -3.333
N 0.099 -3.166 -2.914
C 0.234 -3.223 -1.577
C 0.200 -2.217 -0.626
C 0.210 0.183 1.316
H -0.424 3.148 3.353
H 1.449 3.627 3.007
H 0.913 1.858 3.382
H -1.398 1.848 1.663
H -1.051 1.939 -1.172
H -0.702 -0.042 -2.888
H -0.570 -1.846 -4.318
H 0.696 -4.196 -1.279
H 0.543 -2.409 0.383
H 1.098 0.161 1.510
H -0.419 -0.573 1.968

Relaxed:
23
positions
C 0.640 2.844 2.867
O 0.486 2.687 1.472
C -0.436 1.677 1.169
C -0.588 1.406 -0.302
C -0.224 0.115 -0.190
C -0.137 -1.009 -1.112
C -0.454 -0.881 -2.466
C -0.335 -1.987 -3.292
N 0.068 -3.193 -2.872
C 0.367 -3.308 -1.578
C 0.284 -2.260 -0.669
C 0.065 0.198 1.297
H -0.308 3.124 3.337
H 1.366 3.636 3.024
H 1.004 1.924 3.332
H -1.380 1.854 1.699
H -0.906 2.034 -1.121
H -0.787 0.065 -2.870
H -0.573 -1.908 -4.345
H 0.692 -4.287 -1.250
H 0.545 -2.416 0.369
H 1.122 0.141 1.555
H -0.515 -0.460 1.946

O=[N+]([O-])/C=C(/O)CC1CCC1

Relaxed:
22
positions
O -3.280 -0.243 2.794
N -2.205 -0.306 2.204
O -1.163 0.193 2.614
C -2.224 -1.010 0.958
C -1.133 -1.289 0.220
O -1.275 -1.955 -0.948
C 0.293 -0.940 0.477
C 0.623 0.453 -0.039
C 2.103 0.890 -0.049
C 1.818 1.636 -1.371
C 0.584 0.726 -1.560
H -3.220 -1.314 0.679
H -2.208 -2.123 -1.121
H 0.900 -1.676 -0.053
H 0.506 -0.996 1.541
H 0.022 1.190 0.493
H 2.756 0.033 -0.217
H 2.470 1.459 0.802
H 2.586 1.617 -2.140
H 1.524 2.667 -1.186
H -0.320 1.162 -1.980
H 0.841 -0.174 -2.120

286.4 kJ/mol higher:
22
positions
O -3.247 -0.208 2.839
N -2.273 -0.307 2.220
O -1.210 0.216 2.723
C -2.309 -0.896 0.934
C -1.068 -1.273 0.272
O -1.196 -1.965 -0.942
C 0.239 -1.056 0.431
C 0.613 0.390 -0.039
C 2.084 0.982 -0.053
C 1.804 1.625 -1.315
C 0.618 0.806 -1.516
H -3.235 -1.313 0.561
H -2.217 -2.160 -1.106
H 0.823 -1.715 -0.092
H 0.524 -0.951 1.449
H -0.007 1.201 0.461
H 2.765 0.020 -0.308
H 2.507 1.474 0.800
H 2.658 1.484 -2.090
H 1.547 2.677 -1.093
H -0.307 1.061 -2.172
H 0.813 -0.274 -2.093